## Hydrolysis of the C(=O)-N bond with O by substituent, computed (gas phase, 298.15 K, from a machine-learned potential, ±0.8 kcal/mol)

{"substituent": "benzyl", "molecule": "CN(CCc1ccccc1)C(=O)CBr", "product": "CNCCc1ccccc1 + O=C(O)CBr", "reaction_enthalpy_kcal_per_mol": 10.1}
{"substituent": "amino", "molecule": "CN(CN)C(=O)CBr", "product": "CNCN + O=C(O)CBr", "reaction_enthalpy_kcal_per_mol": 8.7}
{"substituent": "fluoromethyl", "molecule": "CN(CCF)C(=O)CBr", "product": "CNCCF + O=C(O)CBr", "reaction_enthalpy_kcal_per_mol": 8.0}
{"substituent": "isopropyl", "molecule": "CC(C)CN(C)C(=O)CBr", "product": "CNCC(C)C + O=C(O)CBr", "reaction_enthalpy_kcal_per_mol": 9.4}
{"substituent": "methylthio", "molecule": "CSCN(C)C(=O)CBr", "product": "CNCSC + O=C(O)CBr", "reaction_enthalpy_kcal_per_mol": 8.6}
{"substituent": "methyl", "molecule": "CCN(C)C(=O)CBr", "product": "CCNC + O=C(O)CBr", "reaction_enthalpy_kcal_per_mol": 8.6}
{"substituent": "4-chlorophenyl", "molecule": "CN(Cc1ccc(Cl)cc1)C(=O)CBr", "product": "CNCc1ccc(Cl)cc1 + O=C(O)CBr", "reaction_enthalpy_kcal_per_mol": 8.9}
{"substituent": "nitro", "molecule": "CN(C[N+](=O)[O-])C(=O)CBr", "product": "CNC[N+](=O)[O-] + O=C(O)CBr", "reaction_enthalpy_kcal_per_mol": 4.1}
{"substituent": "methoxycarbonyl", "molecule": "COC(=O)CN(C)C(=O)CBr", "product": "CNCC(=O)OC + O=C(O)CBr", "reaction_enthalpy_kcal_per_mol": 7.8}
{"substituent": "hydroxymethyl", "molecule": "CN(CCO)C(=O)CBr", "product": "CNCCO + O=C(O)CBr", "reaction_enthalpy_kcal_per_mol": 8.1}
{"substituent": "acetoxy", "molecule": "CC(=O)OCN(C)C(=O)CBr", "product": "CNCOC(C)=O + O=C(O)CBr", "reaction_enthalpy_kcal_per_mol": 5.0}
{"substituent": "trifluoromethyl", "molecule": "CN(CC(F)(F)F)C(=O)CBr", "product": "CNCC(F)(F)F + O=C(O)CBr", "reaction_enthalpy_kcal_per_mol": 6.7}